Conformers, computed (isolated molecules, atoms numbered as in the SMILES, hydrogens last, ±0.004 eV)

**FC[C@H]1C[C@H]1Cl**

| conformer | shape | energy above the lowest (eV) |
| --- | --- | --- |
| 1 | F1-C2-C3-C4 -158° | 0.000 |
| 2 | F1-C2-C3-C4 -3° | 0.078 |

**FC[C@H]1C[C@H]1c1ccc(C(F)(F)F)cc1**

| conformer | shape | energy above the lowest (eV) |
| --- | --- | --- |
| 1 | F1-C2-C3-C4 -155°; C4-C5-C6-C7 139°; C8-C9-C10-F11 27° | 0.000 |
| 2 | F1-C2-C3-C4 82°; C4-C5-C6-C7 -29°; C8-C9-C10-F11 -98° | 0.033 |
| 3 | F1-C2-C3-C4 -21°; C4-C5-C6-C7 -32°; C8-C9-C10-F11 146° | 0.094 |